## Reaction energies (calculated, gas phase, 298.15 K, ±2 kJ/mol)

reaction	type	ΔH (kJ/mol)	Gibbs energy of reaction (kJ/mol)	log10 K
C=C(C)CP[N+](=O)[O-] + BrBr (bromine) → CC(Br)(CBr)CP[N+](=O)[O-]	addition of bromine to the C=C bond	-110	-59	10.4
C=C(C)CP[N+](=O)[O-] + Br (hydrogen bromide) → CC(C)(Br)CP[N+](=O)[O-]	addition of hydrogen bromide to the C=C bond	-76	-28	4.9
C=C(C)CP[N+](=O)[O-] + Br (hydrogen bromide) → CC(CBr)CP[N+](=O)[O-]	addition of hydrogen bromide to the C=C bond	-64	-17	2.9
C=C(C)CP[N+](=O)[O-] + [H][H] (hydrogen) → CC(C)CP[N+](=O)[O-]	hydrogenation of the C=C bond	-117	-81	14.2
C=C(C)CP[N+](=O)[O-] + C (methane) → C=CCP[N+](=O)[O-] + CC (ethane)	exchange of groups with methane	25	21	-3.7
C=C(C)CP[N+](=O)[O-] + O (water) → CC(C)(O)CP[N+](=O)[O-]	addition of water to the C=C bond	-55	-5	0.9
C=C(C)CP[N+](=O)[O-] + C=CC=C (1,3-butadiene) → CC1(CP[N+](=O)[O-])CC=CCC1	Diels-Alder reaction with 1,3-butadiene	-158	-92	16.2
C=C(C)CP[N+](=O)[O-] + Cl (hydrogen chloride) → CC(CCl)CP[N+](=O)[O-]	addition of hydrogen chloride to the C=C bond	-52	-6	1.1
CCCS(=O)(=O)NCC + ClCl (chlorine) → CCCS(=O)(=O)NC(C)Cl + Cl (hydrogen chloride)	chlorination of a saturated carbon	-137	-135	23.6
CCCS(=O)(=O)NCC + C (methane) → CCC (propane) + CCNS(C)(=O)=O	exchange of groups with methane	15	8	-1.4
CCCS(=O)(=O)NCC + ClCl (chlorine) → CCNS(=O)(=O)CC(C)Cl + Cl (hydrogen chloride)	chlorination of a saturated carbon	-124	-120	21.1